Bonds broken and formed (calculated, isolated molecules, 298.15 K, bond dissociation enthalpies in kcal/mol, machine-learned potential, ±0.6 kcal/mol):

C#CC1CN([N+](=O)[O-])CCO1 + BrBr -> O=[N+]([O-])N1CCOC(Br)C1 + C#CBr; broken C-C in C#CC1CN([N+](=O)[O-])CCO1 120.0, Br-Br in BrBr 46.0; formed C-Br in O=[N+]([O-])N1CCOC(Br)C1 66.7, C-Br in C#CBr 95.3; ΔH 166.0 - 162.0 = 4.0 kcal/mol